**Reaction enthalpies from bond strengths (computed, gas phase, 298.15 K, bond dissociation enthalpies in kJ/mol, machine-learned potential, ±2 kJ/mol)**

NCNC(=O)NCCl + O -> NCNC(=O)O + NCCl; broken C-N in NCNC(=O)NCCl 394.0, O-H in O 496.4; formed C-O in NCNC(=O)O 457.8, N-H in NCCl 434.5; ΔH 890.4 - 892.3 = -1.9 kJ/mol